**Vibrations of OCc1ccc(-c2ccccc2)nn1, C11H10N2O, computed (isolated molecules, harmonic)**

Vibrational wavenumbers, cm⁻¹: 42, 63, 71, 105, 174, 222, 289, 307, 383, 410, 411, 444, 472, 503, 574, 624, 629, 656, 706, 738, 758, 784, 839, 855, 860, 941, 992, 1001, 1010, 1016, 1031, 1039, 1056, 1068, 1104, 1115, 1138, 1175, 1186, 1201, 1266, 1268, 1278, 1315, 1335, 1350, 1381, 1468, 1478, 1491, 1516, 1537, 1594, 1630, 1640, 1654, 3007, 3034, 3179, 3187, 3190, 3198, 3208, 3211, 3217, 3692
Zero-point energy: 119.1 kcal/mol
Entropy at 298.15 K (vibrations below 60 cm^-1 counted as 60): 444.9 J/(mol K)
Rotational constants (GHz): 2.487, 0.324, 0.291